# Reaction enthalpies from bond strengths, computed (isolated molecules, 298.15 K, bond dissociation enthalpies in kcal/mol, ±0.6 kcal/mol)

Clc1ccc(Cl)cc1 + hydrogen sulfide (S) → Sc1ccc(Cl)cc1 + hydrogen chloride (Cl); broken C-Cl in Clc1ccc(Cl)cc1 96.9, S-H in hydrogen sulfide (S) 90.9; formed C-S in Sc1ccc(Cl)cc1 87.8, Cl-H in hydrogen chloride (Cl) 103.0; ΔH 187.8 - 190.8 = -3.0 kcal/mol

CO[SiH2]c1ccc(C(F)(F)F)cc1 + chloromethane (CCl) → methane (C) + FC(F)(F)c1ccc([SiH2]OCCl)cc1; broken H-C in CO[SiH2]c1ccc(C(F)(F)F)cc1 97.1, C-Cl in chloromethane (CCl) 83.6; formed H-C in methane (C) 104.7, C-Cl in FC(F)(F)c1ccc([SiH2]OCCl)cc1 83.7; ΔH 180.7 - 188.4 = -7.7 kcal/mol

CC(=O)NC1CN(OC(C)=O)CCO1 + water (O) → acetic acid (CC(=O)O) + CC(=O)NC1CN(O)CCO1; broken C-O in CC(=O)NC1CN(OC(C)=O)CCO1 65.1, O-H in water (O) 118.6; formed C-O in acetic acid (CC(=O)O) 109.3, O-H in CC(=O)NC1CN(O)CCO1 74.1; ΔH 183.7 - 183.4 = 0.3 kcal/mol